Bonds broken and formed (calculated, gas phase, 298.15 K, bond dissociation enthalpies in kJ/mol, from a machine-learned potential, ±2 kJ/mol):

O=CCNC(=O)c1ccccc1 + Br → O=C(NCBr)c1ccccc1 + C=O; broken C-C in O=CCNC(=O)c1ccccc1 324.8, Br-H in Br 364.7; formed C-Br in O=C(NCBr)c1ccccc1 267.5, C-H in C=O 368.5; ΔH 689.5 - 636.0 = 53.5 kJ/mol

C[Si](C)(C)C1=CCCC1c1ccc(C#N)cc1 + C → CC1CCC=C1[Si](C)(C)C + N#Cc1ccccc1; broken C-C in C[Si](C)(C)C1=CCCC1c1ccc(C#N)cc1 379.2, C-H in C 438.0; formed C-C in CC1CCC=C1[Si](C)(C)C 313.6, C-H in N#Cc1ccccc1 473.4; ΔH 817.2 - 787.0 = 30.2 kJ/mol

Fc1cscc1F + CCl → C + Fc1csc(Cl)c1F; broken H-C in Fc1cscc1F 503.0, C-Cl in CCl 349.7; formed H-C in C 438.0, C-Cl in Fc1csc(Cl)c1F 411.0; ΔH 852.7 - 849.0 = 3.7 kJ/mol